**Bond dissociation enthalpies of C#CC1(N(C)c2ccnnc2)CCSC1 (computed, gas phase, 298.15 K, ±0.6 kcal/mol)**

bond: radicals formed | bond dissociation enthalpy (kcal/mol)
C-C: [C]#C + CN([C]1CCSC1)c1ccnnc1 | 113.9
C-N: C#C[C]1CCSC1 + C[N]c1ccnnc1 | 57.9
C-N: C#CC1([N]c2ccnnc2)CCSC1 + methyl radical ([CH3]) | 71.6
C-N: C#CC1([N]C)CCSC1 + [c]1ccnnc1 | 92.5
C-H: [C]#CC1(N(C)c2ccnnc2)CCSC1 + hydrogen atom ([H]) | 132.7
C-H: C#CC1(N([CH2])c2ccnnc2)CCSC1 + hydrogen atom ([H]) | 92.4
C-H: C#CC1(N(C)c2[c]cnnc2)CCSC1 + hydrogen atom ([H]) | 110.1
C-H: C#CC1(N(C)c2c[c]nnc2)CCSC1 + hydrogen atom ([H]) | 108.3
C-H: C#CC1(N(C)c2[c]nncc2)CCSC1 + hydrogen atom ([H]) | 105.5
C-H: C#CC1(N(C)c2ccnnc2)[CH]CSC1 + hydrogen atom ([H]) | 99.6
C-H: C#CC1(N(C)c2ccnnc2)C[CH]SC1 + hydrogen atom ([H]) | 92.4
C-H: C#CC1(N(C)c2ccnnc2)[CH]SCC1 + hydrogen atom ([H]) | 90.2